**Vibrations (calculated, gas phase, harmonic)**

COc1ccc(C(=O)O[C@@H]2CC[C@@H]3C[C@H](C)CC[C@H]32)cc1, C18H24O3:

Vibrational wavenumbers, cm⁻¹: 23, 28, 33, 58, 83, 92, 97, 135, 164, 174, 191, 229, 237, 244, 254, 277, 314, 331, 340, 379, 403, 425, 428, 446, 473, 497, 514, 521, 550, 591, 629, 637, 649, 708, 777, 785, 793, 808, 833, 846, 863, 864, 893, 911, 933, 946, 968, 979, 992, 997, 1003, 1025, 1030, 1051, 1061, 1078, 1081, 1103, 1109, 1126, 1139, 1147, 1151, 1180, 1183, 1188, 1202, 1213, 1217, 1238, 1250, 1271, 1284, 1292, 1300, 1311, 1320, 1325, 1328, 1332, 1339, 1346, 1353, 1368, 1381, 1396, 1398, 1410, 1415, 1429, 1450, 1480, 1484, 1489, 1493, 1500, 1504, 1506, 1508, 1511, 1517, 1554, 1628, 1660, 1765, 2974, 2991, 2994, 3002, 3010, 3018, 3026, 3026, 3040, 3057, 3067, 3071, 3073, 3075, 3097, 3097, 3099, 3107, 3126, 3162, 3203, 3205, 3220, 3225
Zero-point energy: 1027 kJ/mol
Entropy at 298.15 K (vibrations below 60 cm^-1 counted as 60): 598.0 J/(mol K)
Rotational constants (GHz): 0.814, 0.111, 0.102

COc1ccc(C(=O)O[C@@H]2CC[C@H]3C[C@@H](C)CC[C@@H]32)cc1, C18H24O3:

Vibrational wavenumbers, cm⁻¹: 26, 28, 33, 64, 84, 93, 97, 138, 154, 171, 224, 234, 238, 239, 252, 285, 314, 329, 336, 373, 391, 425, 429, 449, 471, 503, 515, 523, 542, 618, 641, 642, 707, 718, 782, 784, 806, 816, 832, 832, 856, 862, 888, 904, 927, 934, 958, 977, 978, 985, 991, 1023, 1029, 1037, 1053, 1076, 1079, 1083, 1126, 1130, 1140, 1143, 1146, 1160, 1183, 1188, 1201, 1211, 1214, 1247, 1253, 1273, 1286, 1291, 1295, 1313, 1315, 1327, 1330, 1333, 1339, 1341, 1352, 1372, 1381, 1396, 1402, 1407, 1411, 1415, 1449, 1480, 1483, 1485, 1494, 1501, 1504, 1506, 1508, 1509, 1517, 1554, 1627, 1659, 1765, 2978, 2992, 2996, 3005, 3010, 3025, 3026, 3034, 3039, 3056, 3064, 3076, 3081, 3097, 3097, 3098, 3106, 3107, 3127, 3162, 3201, 3204, 3217, 3225
Zero-point energy: 1027 kJ/mol
Entropy at 298.15 K (vibrations below 60 cm^-1 counted as 60): 596.0 J/(mol K)
Rotational constants (GHz): 0.596, 0.134, 0.118